Calculated positions (Å), relaxed molecules. Atoms in the order of the SMILES, hydrogens last

O=C(O)[C@@H]1COC(=O)[C@H]1c1ccccc1

atom	x (Å)	y (Å)	z (Å)
O1	-1.35	-2.44	0.64
C2	-1.95	-1.42	0.42
O3	-3.15	-1.14	0.96
C4	-1.51	-0.33	-0.52
C5	-2.21	-0.44	-1.88
O6	-1.31	0.18	-2.80
C7	-0.05	0.22	-2.30
O8	0.87	0.68	-2.91
C9	-0.04	-0.41	-0.91
C10	0.92	0.20	0.07
C11	1.18	1.57	0.08
C12	2.03	2.11	1.03
C13	2.63	1.30	1.99
C14	2.38	-0.07	1.98
C15	1.53	-0.62	1.02
H16	-3.39	-1.89	1.52
H17	-1.73	0.64	-0.07
H18	-2.35	-1.48	-2.17
H19	-3.15	0.09	-1.92
H20	0.21	-1.47	-1.06
H21	0.74	2.21	-0.67
H22	2.23	3.17	1.03
H23	3.29	1.72	2.73
H24	2.84	-0.71	2.71
H25	1.33	-1.68	1.02

CSC/C(=N\O)Oc1ccccc1

atom	x (Å)	y (Å)	z (Å)
C1	1.65	3.19	0.12
S2	0.87	2.93	-1.48
C3	-0.77	2.41	-0.93
C4	-0.73	1.08	-0.26
N5	-0.76	0.84	1.00
O6	-0.87	2.04	1.74
O7	-0.63	0.05	-1.13
C8	-0.37	-1.21	-0.60
C9	-1.43	-2.07	-0.37
C10	-1.16	-3.36	0.09
C11	0.15	-3.76	0.31
C12	1.20	-2.88	0.07
C13	0.94	-1.59	-0.39
H14	1.66	2.27	0.71
H15	1.15	3.98	0.68
H16	2.68	3.49	-0.08
H17	-1.21	3.16	-0.28
H18	-1.37	2.32	-1.84
H19	-0.93	1.71	2.63
H20	-2.44	-1.73	-0.55
H21	-1.97	-4.04	0.27
H22	0.36	-4.76	0.66
H23	2.22	-3.19	0.23
H24	1.74	-0.89	-0.59

CS/C=C\C(N)=O

atom	x (Å)	y (Å)	z (Å)
C1	-2.26	1.36	0.63
S2	-0.52	0.92	0.78
C3	-0.30	0.14	-0.77
C4	0.73	-0.63	-1.17
C5	1.94	-1.04	-0.42
N6	1.92	-0.92	0.93
O7	2.91	-1.46	-1.02
H8	-2.42	1.99	-0.24
H9	-2.88	0.46	0.58
H10	-2.52	1.92	1.53
H11	-1.09	0.35	-1.48
H12	0.73	-0.97	-2.19
H13	1.06	-0.80	1.43
H14	2.71	-1.31	1.42